Bond dissociation enthalpy by substituent (calculated, gas phase, 298.15 K, ±2 kJ/mol)

{"substituent": "isopropyl", "molecule": "CC(C)CC(C)(C)C(C)C", "product": "[CH2]C(C)(CC(C)C)C(C)C + [H]", "bond_dissociation_enthalpy_kj_per_mol": 420}
{"substituent": "amino", "molecule": "CC(C)C(C)(C)CN", "product": "[CH2]C(C)(CN)C(C)C + [H]", "bond_dissociation_enthalpy_kj_per_mol": 423}
{"substituent": "formyl", "molecule": "CC(C)C(C)(C)CC=O", "product": "[CH2]C(C)(CC=O)C(C)C + [H]", "bond_dissociation_enthalpy_kj_per_mol": 424}
{"substituent": "benzyl", "molecule": "CC(C)C(C)(C)CCc1ccccc1", "product": "[CH2]C(C)(CCc1ccccc1)C(C)C + [H]", "bond_dissociation_enthalpy_kj_per_mol": 425}
{"substituent": "ethynyl", "molecule": "C#CCC(C)(C)C(C)C", "product": "C#CCC([CH2])(C)C(C)C + [H]", "bond_dissociation_enthalpy_kj_per_mol": 425}
{"substituent": "dimethylamino", "molecule": "CC(C)C(C)(C)CN(C)C", "product": "[CH2]C(C)(CN(C)C)C(C)C + [H]", "bond_dissociation_enthalpy_kj_per_mol": 425}
{"substituent": "methylsulfonyl", "molecule": "CC(C)C(C)(C)CS(C)(=O)=O", "product": "[CH2]C(C)(CS(C)(=O)=O)C(C)C + [H]", "bond_dissociation_enthalpy_kj_per_mol": 426}
{"substituent": "aminomethyl", "molecule": "CC(C)C(C)(C)CCN", "product": "[CH2]C(C)(CCN)C(C)C + [H]", "bond_dissociation_enthalpy_kj_per_mol": 426}
{"substituent": "acetamido", "molecule": "CC(=O)NCC(C)(C)C(C)C", "product": "[CH2]C(C)(CNC(C)=O)C(C)C + [H]", "bond_dissociation_enthalpy_kj_per_mol": 426}
{"substituent": "bromo", "molecule": "CC(C)C(C)(C)CBr", "product": "[CH2]C(C)(CBr)C(C)C + [H]", "bond_dissociation_enthalpy_kj_per_mol": 427}
{"substituent": "nitro", "molecule": "CC(C)C(C)(C)C[N+](=O)[O-]", "product": "[CH2]C(C)(C[N+](=O)[O-])C(C)C + [H]", "bond_dissociation_enthalpy_kj_per_mol": 427}
{"substituent": "acetoxy", "molecule": "CC(=O)OCC(C)(C)C(C)C", "product": "[CH2]C(C)(COC(C)=O)C(C)C + [H]", "bond_dissociation_enthalpy_kj_per_mol": 428}

{"substituent": "2-thienyl", "molecule": "C#CC(Cc1cccs1)OC(C)=O", "product": "C#CC([CH]c1cccs1)OC(C)=O + [H]", "bond_dissociation_enthalpy_kj_per_mol": 363}
{"substituent": "4-aminophenyl", "molecule": "C#CC(Cc1ccc(N)cc1)OC(C)=O", "product": "C#CC([CH]c1ccc(N)cc1)OC(C)=O + [H]", "bond_dissociation_enthalpy_kj_per_mol": 374}
{"substituent": "phenyl", "molecule": "C#CC(Cc1ccccc1)OC(C)=O", "product": "C#CC([CH]c1ccccc1)OC(C)=O + [H]", "bond_dissociation_enthalpy_kj_per_mol": 377}
{"substituent": "2-oxopropyl", "molecule": "C#CC(CCC(C)=O)OC(C)=O", "product": "C#CC([CH]CC(C)=O)OC(C)=O + [H]", "bond_dissociation_enthalpy_kj_per_mol": 423}
{"substituent": "acetoxy", "molecule": "C#CC(COC(C)=O)OC(C)=O", "product": "C#CC([CH]OC(C)=O)OC(C)=O + [H]", "bond_dissociation_enthalpy_kj_per_mol": 426}
{"substituent": "methylsulfonyl", "molecule": "C#CC(CS(C)(=O)=O)OC(C)=O", "product": "C#CC([CH]S(C)(=O)=O)OC(C)=O + [H]", "bond_dissociation_enthalpy_kj_per_mol": 431}
{"substituent": "H", "molecule": "C#CC(C)OC(C)=O", "product": "C#CC([CH2])OC(C)=O + [H]", "bond_dissociation_enthalpy_kj_per_mol": 433}